## Computed geometry (isolated molecules, Å, at the energy minimum)

### C[Si](C)(C)[C@]12CCCC[C@H]([C@@H](OC(N)=O)c3nccs3)[C@@H]1OC2, C16H26N2O3SSi

49
C[Si](C)(C)[C@]12CCCC[C@H]([C@@H](OC(N)=O)c3nccs3)[C@@H]1OC2
C 1.881 -1.479 -1.470
H -1.703 0.864 3.257
H -1.261 -2.412 -0.391
H -0.373 2.926 3.242
C 2.562 -3.668 -2.228
C 1.107 1.894 0.239
H -1.675 1.461 -1.340
N 3.080 -1.751 -1.042
H -3.735 0.450 2.237
H -0.038 -1.769 3.143
H 2.259 1.973 -4.134
C -0.702 0.857 2.821
O 1.597 0.760 -2.237
H -1.139 -2.398 1.882
H 1.170 3.542 1.592
C 0.774 0.856 -3.303
C 0.897 -0.337 1.280
H 0.861 1.731 -5.113
N 1.290 1.728 -4.208
H 2.649 -4.648 -2.662
C 3.469 -2.995 -1.465
H -4.427 -0.637 1.037
O -0.284 0.283 -3.416
C 1.183 -0.175 -1.216
C -3.535 -0.436 1.633
Si -2.061 -0.196 0.496
C 1.536 0.420 0.135
C -1.984 -1.652 -0.688
H 0.140 2.024 -0.250
C -0.366 -1.662 2.103
C 1.005 2.466 1.664
H -1.727 -1.322 -1.696
C -2.401 1.328 -0.538
H -2.968 -2.123 -0.744
C -0.349 2.276 2.364
H 1.818 2.488 -0.333
S 1.157 -2.716 -2.428
H -3.394 -1.279 2.311
H 4.440 -3.369 -1.182
O 0.755 -1.773 1.199
H -2.461 2.249 0.041
C -0.577 -0.174 1.704
H -1.127 2.646 1.693
H 1.815 2.084 2.292
H 0.109 -0.311 -1.315
H -3.372 1.177 -1.015
H 2.619 0.351 0.249
H -0.016 0.569 3.627
H 1.502 -0.121 2.172

Rotational constants (GHz): 0.316, 0.192, 0.176

### C[C@]1(N)C[C@H](CN)CSCN1, C7H17N3S

28
C[C@]1(N)C[C@H](CN)CSCN1
H -2.165 -0.649 -1.254
S -1.795 1.741 -1.196
C -1.227 1.560 0.506
H 0.841 1.268 -0.021
C 0.120 0.865 0.697
H 2.278 -1.594 -0.439
H -0.080 0.820 2.839
H 0.192 -3.021 -1.991
H 1.629 2.915 1.734
C -0.129 -2.610 -1.035
H -1.989 1.038 1.090
H -1.217 -2.677 -0.983
C 0.650 1.162 2.101
H 2.022 -1.369 -2.031
H 0.360 0.408 -2.188
H 0.284 -3.215 -0.227
N 1.783 -1.020 -1.109
H -0.997 -0.975 0.767
H 1.086 2.794 3.259
H -1.161 2.581 0.880
H 0.684 -1.164 1.184
C -1.603 0.060 -1.860
C 0.341 -1.162 -0.915
N -0.237 -0.392 -2.016
H -2.093 0.118 -2.832
C 0.009 -0.647 0.495
N 0.852 2.594 2.296
H 1.561 0.571 2.252

Rotational constants (GHz): 1.143, 0.793, 0.541

### C[C@]1(N)C[C@@H](CN)CSCN1, C7H17N3S

28
C[C@]1(N)C[C@@H](CN)CSCN1
H 1.583 -1.886 0.222
N -2.005 -1.038 -1.583
N -0.276 2.966 1.158
H -1.278 -2.444 0.279
C -0.700 0.331 -0.121
H 1.350 -0.962 -1.749
H 0.223 0.086 -2.626
H 0.208 0.922 2.578
H 0.845 -3.284 0.984
H -1.159 2.875 0.671
H 0.826 2.585 -0.644
C 0.638 0.772 0.484
C 0.674 -2.247 0.698
H -0.085 3.955 1.226
C 0.787 2.294 0.412
N -0.434 -2.203 -0.227
C 0.846 0.325 1.928
H -2.726 -1.008 -0.871
H 0.143 -1.676 -2.807
H -1.447 0.220 0.671
S 0.433 -1.402 2.296
C -0.687 -0.956 -0.970
H -2.093 -1.925 -2.064
H 1.739 2.581 0.863
H 1.451 0.366 -0.121
H 1.882 0.508 2.216
H -1.062 1.110 -0.797
C 0.326 -0.865 -2.104

Rotational constants (GHz): 1.090, 0.847, 0.571

### C=Cc1ccc2ccc(NC(C)=O)cc2c1, C14H13NO

29
C=Cc1ccc2ccc(NC(C)=O)cc2c1
C -2.328 4.634 -1.427
H -2.678 5.313 -0.657
H -3.168 4.304 -2.036
H 3.489 -3.327 4.136
C -0.316 0.849 -0.019
C 0.247 -0.431 0.204
C 1.004 -0.701 1.371
H -1.625 5.170 -2.064
C 0.062 -1.468 -0.741
C 1.360 -2.971 0.648
C -1.234 0.046 -2.108
H -0.171 1.635 0.704
H 1.787 -3.949 0.817
C -1.047 1.083 -1.160
H -0.845 -1.978 -2.634
C 0.635 -2.739 -0.488
H 2.905 -4.183 2.612
H -2.168 2.337 -2.328
H -1.812 0.244 -3.003
H 0.490 -3.531 -1.212
C -0.695 -1.194 -1.903
N -1.649 2.315 -1.468
C -1.605 3.487 -0.760
C 1.558 -1.940 1.607
C 2.333 -2.150 2.833
C 2.938 -3.282 3.208
O -1.021 3.618 0.297
H 2.408 -1.284 3.481
H 1.145 0.095 2.091

Rotational constants (GHz): 1.280, 0.257, 0.215

### CC(C)(C)Cc1cccc(S)c1, C11H16S

28
CC(C)(C)Cc1cccc(S)c1
C -1.252 1.015 1.156
C -1.237 1.117 2.542
C 1.040 -1.514 -1.113
C -0.059 0.895 0.442
H -0.907 1.321 -1.463
C 1.162 0.996 2.537
C 1.143 0.896 1.147
H -0.955 -0.018 -3.497
S 2.737 0.983 3.331
H 1.002 -2.513 -1.550
C -0.062 0.760 -1.056
H -1.520 -2.351 -1.582
H 1.986 -1.055 -1.408
H 2.280 1.132 4.578
H -2.167 1.211 3.086
C -0.036 1.105 3.239
C -0.146 -0.685 -1.596
H 0.807 -0.145 -3.470
H 2.078 0.823 0.604
H -2.312 -0.777 -1.485
H -0.032 1.185 4.318
C -1.445 -1.351 -1.152
H -0.183 -1.605 -3.557
H -2.193 1.033 0.623
H -1.495 -1.446 -0.068
C -0.118 -0.608 -3.120
H 1.038 -1.620 -0.028
H 0.846 1.217 -1.457

Rotational constants (GHz): 1.509, 0.448, 0.381